**Conformers, computed (isolated molecules, atoms numbered as in the SMILES, hydrogens last, from a machine-learned potential, ±0.1 kcal/mol)**

**CCCN(C=O)COC(C)=O**

conformer: shape | energy above the lowest (kcal/mol)
1: C1-C2-C3-N4 -180°; C2-C3-N4-C5 78°; C3-N4-C5-O6 2°; C3-N4-C7-O8 81°; N4-C7-O8-C9 -94° | 0.00
2: C1-C2-C3-N4 -59°; C2-C3-N4-C5 103°; C3-N4-C5-O6 1°; C3-N4-C7-O8 83°; N4-C7-O8-C9 -177° | 0.86
3: C1-C2-C3-N4 -177°; C2-C3-N4-C5 80°; C3-N4-C5-O6 3°; C3-N4-C7-O8 75°; N4-C7-O8-C9 179° | 0.90
4: C1-C2-C3-N4 -62°; C2-C3-N4-C5 106°; C3-N4-C5-O6 -4°; C3-N4-C7-O8 -76°; N4-C7-O8-C9 178° | 0.94
5: C1-C2-C3-N4 180°; C2-C3-N4-C5 91°; C3-N4-C5-O6 -2°; C3-N4-C7-O8 -77°; N4-C7-O8-C9 175° | 0.99

**COC(=N)COC(F)(F)F**

1: C1-O2-C3-N4 0°; O2-C3-C5-O6 -180°; C3-C5-O6-C7 180°; C5-O6-C7-F8 -61° | 0.00
2: C1-O2-C3-N4 0°; O2-C3-C5-O6 179°; C3-C5-O6-C7 -107°; C5-O6-C7-F8 55° | 0.48
3: C1-O2-C3-N4 -3°; O2-C3-C5-O6 -44°; C3-C5-O6-C7 -78°; C5-O6-C7-F8 180° | 3.19
4: C1-O2-C3-N4 4°; O2-C3-C5-O6 43°; C3-C5-O6-C7 79°; C5-O6-C7-F8 -60° | 4.39
5: C1-O2-C3-N4 -4°; O2-C3-C5-O6 -60°; C3-C5-O6-C7 177°; C5-O6-C7-F8 -61° | 4.55

**CC[C@@H]1C(=O)NC(=O)[C@H]1CC#N**

1: C1-C2-C3-C4 59°; C7-C9-C10-C11 -178° | 0.00
2: C1-C2-C3-C4 59°; C7-C9-C10-C11 67° | 0.35
3: C1-C2-C3-C4 -73°; C7-C9-C10-C11 67° | 0.73
4: C1-C2-C3-C4 -176°; C7-C9-C10-C11 -75° | 2.63
5: C1-C2-C3-C4 -73°; C7-C9-C10-C11 -75° | 3.23

**CP(C)C(=O)C(=O)CF**

1: C1-P2-C4-O5 126°; P2-C4-C6-O7 -2°; C4-C6-C8-F9 -179° | 0.00
2: C1-P2-C4-O5 -136°; P2-C4-C6-O7 31°; C4-C6-C8-F9 51° | 1.28
3: C1-P2-C4-O5 12°; P2-C4-C6-O7 33°; C4-C6-C8-F9 52° | 2.36
4: C1-P2-C4-O5 130°; P2-C4-C6-O7 -1°; C4-C6-C8-F9 180° | 5.39

**C=C[SiH2]CCc1ccccc1**

1: C1-C2-Si3-C4 -117°; C2-Si3-C4-C5 -78°; Si3-C4-C5-C6 55°; C4-C5-C6-C7 -107° | 0.00
2: C1-C2-Si3-C4 120°; C2-Si3-C4-C5 -56°; Si3-C4-C5-C6 -61°; C4-C5-C6-C7 107° | 0.58
3: C1-C2-Si3-C4 -112°; C2-Si3-C4-C5 61°; Si3-C4-C5-C6 -179°; C4-C5-C6-C7 91° | 0.77
4: C1-C2-Si3-C4 117°; C2-Si3-C4-C5 179°; Si3-C4-C5-C6 180°; C4-C5-C6-C7 91° | 1.01

**O=C(O)[C@@H]1CCCC[C@@H]1S**

1: O1-C2-O3-H11 0°; O1-C2-C4-C5 104°; C8-C9-S10-H22 -59°; C2 on C4 axial; S10 on C9 equatorial | 0.00
2: O1-C2-O3-H11 0°; O1-C2-C4-C5 145°; C8-C9-S10-H22 163°; C2 on C4 equatorial; S10 on C9 axial | 0.22
3: O1-C2-O3-H11 2°; O1-C2-C4-C5 0°; C8-C9-S10-H22 -65°; C2 on C4 equatorial; S10 on C9 axial | 0.51
4: O1-C2-O3-H11 2°; O1-C2-C4-C5 3°; C8-C9-S10-H22 74°; C2 on C4 equatorial; S10 on C9 axial | 1.23
5: O1-C2-O3-H11 2°; O1-C2-C4-C5 63°; C8-C9-S10-H22 176°; C2 on C4 axial; S10 on C9 equatorial | 1.53